Calculated positions (Å), displacements from the relaxed shape (Å), forces (eV/Å, ±0.009) and work on the way back, half of force times distance (eV), distorted molecules. Atoms in the order of the SMILES, hydrogens last

Cc1ccc(/C(CN(C)C)=N/O)cc1

atom x y z dx dy dz Fx Fy Fz work
C1 -0.332 -0.146 -4.756 0.010 0.080 0.010 -0.683 -3.344 0.554 0.134
C2 -0.027 -0.025 -3.298 -0.028 0.011 0.019 1.038 1.642 2.201 -0.015
C3 -0.646 -0.766 -2.262 -0.052 0.051 0.068 1.098 -0.746 -1.354 0.094
C4 -0.223 -0.728 -0.894 0.071 -0.097 0.091 -2.700 -0.248 -4.152 0.273
C5 0.563 0.269 -0.578 -0.055 -0.080 0.013 4.838 5.574 1.050 0.349
C6 0.870 0.522 0.848 -0.080 -0.012 0.009 2.604 5.389 -2.492 0.148
C7 0.592 -0.598 1.681 -0.004 -0.056 -0.152 -3.484 10.320 9.253 0.985
N8 -0.918 -0.655 2.219 -0.092 -0.120 0.054 3.350 8.430 -6.141 0.826
C9 -1.231 0.666 2.891 -0.031 -0.021 0.029 3.322 -2.542 -3.541 0.076
C10 -0.985 -1.716 2.926 0.148 -0.026 -0.063 -6.440 -4.610 5.317 0.584
N11 1.539 1.797 1.105 -0.016 0.171 -0.037 -3.099 -6.799 1.304 0.581
O12 1.876 1.738 2.574 0.034 0.014 0.064 -0.010 1.278 -2.377 0.067
C13 1.279 1.206 -1.529 0.060 0.070 0.050 -3.179 -3.324 -2.801 0.282
C14 0.966 1.012 -2.926 0.053 0.069 -0.009 -0.443 -0.455 1.054 0.032
H15 0.595 0.192 -5.268 0.105 0.137 0.140 -1.095 -0.554 -0.345 0.120
H16 -1.249 0.389 -5.004 -0.051 -0.001 0.042 0.340 0.276 -0.303 0.015
H17 -0.643 -1.342 -4.888 -0.041 -0.078 0.087 1.174 3.070 -0.345 0.159
H18 -1.335 -1.547 -2.597 -0.029 0.034 0.016 0.025 0.289 0.278 -0.007
H19 -0.833 -1.193 -0.188 -0.038 0.033 0.047 -0.465 -1.035 1.141 -0.019
H20 0.782 -1.400 1.337 -0.043 0.106 -0.040 2.342 -10.335 -4.858 0.501
H21 1.147 -0.457 2.647 -0.076 -0.022 -0.080 -0.017 -0.328 -0.736 -0.034
H22 -0.649 0.797 3.701 0.023 0.001 -0.119 1.928 0.406 3.073 0.160
H23 -2.175 0.659 3.080 0.097 -0.014 0.029 -5.912 -0.475 1.796 0.257
H24 -1.145 1.525 2.287 -0.177 -0.027 0.041 0.805 0.610 -1.355 0.107
H25 -0.975 -2.598 2.322 -0.075 0.007 -0.122 0.792 -0.940 0.170 0.043
H26 -2.170 -1.698 3.277 0.025 -0.007 0.048 2.046 -0.603 -0.634 -0.012
H27 -0.617 -1.705 3.939 -0.052 -0.012 0.007 1.515 -0.557 0.434 0.035
H28 2.330 2.577 2.431 0.028 0.013 -0.121 0.326 0.031 1.368 0.078
H29 1.960 1.956 -1.251 0.026 0.065 0.035 0.592 0.563 0.721 -0.039
H30 1.418 1.631 -3.789 0.022 0.074 -0.122 -0.605 -0.986 1.722 0.148

Sum of the work: 5.929 eV. Energy above the relaxed shape: 5.944 eV

N#CC(=O)CC(=O)CO

atom x y z dx dy dz Fx Fy Fz work
N1 1.764 2.961 0.299 -0.035 0.032 -0.006 0.204 -2.585 -1.773 0.040
C2 1.823 1.913 -0.263 0.001 0.045 -0.106 -0.324 1.124 2.924 0.130
C3 1.935 0.383 -0.632 0.079 -0.102 0.038 -0.829 6.077 -2.368 0.388
O4 2.605 0.294 -1.615 0.019 0.110 -0.040 0.668 -2.365 -0.293 0.118
C5 0.993 -0.442 0.072 0.053 0.036 0.032 -5.358 -2.247 -9.392 0.333
C6 -0.596 -0.174 -0.069 -0.084 -0.038 0.157 18.991 17.580 -18.022 2.546
O7 -0.823 0.757 -1.106 0.010 0.107 -0.018 0.075 -4.538 5.201 0.289
C8 -1.384 -0.785 0.497 0.171 0.034 -0.126 -18.991 -14.454 15.634 2.854
O9 -2.798 -0.599 0.192 0.048 -0.091 -0.007 2.069 2.114 -2.562 0.038
H10 1.018 -1.419 -0.362 -0.126 0.065 -0.034 0.635 -0.964 0.319 0.077
H11 1.252 -0.346 0.926 0.119 0.112 -0.189 2.876 0.123 11.278 0.888
H12 -1.275 -1.982 0.686 0.112 -0.082 0.104 0.323 2.680 -0.623 0.124
H13 -1.369 -0.427 1.682 0.021 0.080 0.022 0.519 -0.739 -2.175 0.048
H14 -2.666 0.121 -0.564 0.089 -0.052 -0.085 -0.860 -1.808 1.852 0.070

Sum of the work: 7.942 eV. Energy above the relaxed shape: 6.885 eV